# Bonds broken and formed (calculated, gas phase, 298.15 K, bond dissociation enthalpies in kcal/mol, ±0.5 kcal/mol)

Nc1cc(C=O)n[nH]1 + CCl -> CC(=O)c1cc(N)[nH]n1 + Cl
Broken: C-H in Nc1cc(C=O)n[nH]1 92.2, C-Cl in CCl 83.6
Formed: C-C in CC(=O)c1cc(N)[nH]n1 87.5, H-Cl in Cl 103.0
ΔH = 175.8 - 190.5 = -14.7 kcal/mol